Bond dissociation enthalpy by substituent (computed, isolated molecules, 298.15 K, ±2 kJ/mol):

substituent: molecule | product | bond dissociation enthalpy (kJ/mol)
amino: NCCCC(F)(F)F | NCC[CH]C(F)(F)F + [H] | 426
benzyl: FC(F)(F)CCCCc1ccccc1 | FC(F)(F)[CH]CCCc1ccccc1 + [H] | 427
H: CCCC(F)(F)F | CC[CH]C(F)(F)F + [H] | 427
propargyl: C#CCCCCC(F)(F)F | C#CCCC[CH]C(F)(F)F + [H] | 427
acetoxy: CC(=O)OCCCC(F)(F)F | CC(=O)OCC[CH]C(F)(F)F + [H] | 428

phenyl: O=S(=O)(Cc1ccccc1)NCBr | O=S(=O)(Cc1ccccc1)[N]CBr + [H] | 443
chloro: O=S(=O)(CCl)NCBr | O=S(=O)(CCl)[N]CBr + [H] | 449
formyl: O=CCS(=O)(=O)NCBr | O=CCS(=O)(=O)[N]CBr + [H] | 449
mercapto: O=S(=O)(CS)NCBr | O=S(=O)(CS)[N]CBr + [H] | 449
methylsulfonyl: CS(=O)(=O)CS(=O)(=O)NCBr | CS(=O)(=O)CS(=O)(=O)[N]CBr + [H] | 467

ethynyl: C#Cc1nc(C=O)c[nH]1 | C#Cc1nc(C=O)[c][nH]1 + [H] | 509
H: O=Cc1c[nH]cn1 | O=Cc1[c][nH]cn1 + [H] | 509
hydroxy: O=Cc1c[nH]c(O)n1 | O=Cc1[c][nH]c(O)n1 + [H] | 511
cyano: N#Cc1nc(C=O)c[nH]1 | N#Cc1nc(C=O)[c][nH]1 + [H] | 512
carboxy: O=Cc1c[nH]c(C(=O)O)n1 | O=Cc1[c][nH]c(C(=O)O)n1 + [H] | 512